## Computed tautomeric equilibria (isolated molecules, 298.15 K, machine-learned potential, ±0.4 kcal/mol)

tautomer A	tautomer B	ΔH (A to B) (kcal/mol)	ΔG (A to B) (kcal/mol)
CC(=O)CC1=NCCO1	C=C(O)C=C1NCCO1	18.4	19.9
CC(=O)CC1=NCCO1	CC(O)=CC1=NCCO1	-3.1	-1.7
CC(=O)CC1=NCCO1	CC(=O)C=C1NCCO1	-2.0	-1.0
CC(=O)CC1=NCCO1	C=C(O)CC1=NCCO1	8.9	9.9
CC(=O)OC1=NCCO1	C=C(O)OC1=NCCO1	18.7	19.7
Cc1ccc(C2=NCCO2)cc1	C=c1ccc(=C2NCCO2)cc1	30.7	32.0
NC(=O)C1=NCCO1	N=C(O)C1=NCCO1	11.8	12.4
NC1=NCCO1	N=C1NCCO1	2.5	3.0
Nc1ccc(C2=NCCO2)cc1	N=C1C=CC(=C2NCCO2)C=C1	26.8	27.4
C#CC1CCCC(C(=O)O)O1	C#CC1CCCC(=C(O)O)O1	23.0	22.2
C#CC1CCCC(C(C)=O)O1	C#CC1CCCC(C(=C)O)O1	11.0	11.5
C#CC1CCCC(C(C)=O)O1	C#CC1CCCC(=C(C)O)O1	8.0	8.1